Calculated reaction enthalpies from bond strengths (isolated molecules, 298.15 K, bond dissociation enthalpies in kcal/mol, ±0.5 kcal/mol):

C#CCCCCC#C + Cl → C#CCCCl + C#CCC; broken C-C in C#CCCCCC#C 91.4, Cl-H in Cl 103.0; formed C-Cl in C#CCCCl 85.2, C-H in C#CCC 102.4; ΔH 194.4 - 187.6 = 6.8 kcal/mol

C#CCCCCCO + N → C#CN + CCCCCO; broken C-C in C#CCCCCCO 125.4, N-H in N 107.2; formed C-N in C#CN 120.8, C-H in CCCCCO 101.3; ΔH 232.6 - 222.1 = 10.5 kcal/mol

C#CCCCCl + F → C#CCCC(F)Cl + [H][H]; broken C-H in C#CCCCCl 98.2, F-H in F 136.3; formed C-F in C#CCCC(F)Cl 112.3, H-H in [H][H] 104.1; ΔH 234.5 - 216.4 = 18.1 kcal/mol